# Conformers of C1CC[C@@H]2CCC[C@@H]3CCCC[C@@H]3[C@H]2CC1 (calculated, isolated molecules, atoms numbered as in the SMILES, hydrogens last, machine-learned potential, ±0.004 eV)

conformer	shape	relative energy (eV)
1	C7 on C8 axial; C14 on C13 equatorial	0.000
2	C7 on C8 equatorial; C14 on C13 axial	0.168
3	differs in other angles	0.234
4	differs in other angles	0.261
5	differs in other angles	0.302